Bond strengths, computed (gas phase, 298.15 K, some bonds left out, from a machine-learned potential, ±0.6 kcal/mol):

COC(=O)c1cc(SC)oc1Br

bond: radicals formed, bond dissociation enthalpy (kcal/mol)
C-H: COC(=O)c1[c]c(SC)oc1Br + [H], 121.1
C-C: CO[C]=O + CSc1c[c]c(Br)o1, 114.4
C-O: C[O] + CSc1cc([C]=O)c(Br)o1, 99.8
C-H: [CH2]OC(=O)c1cc(SC)oc1Br + [H], 99.3
C-H: [CH2]Sc1cc(C(=O)OC)c(Br)o1 + [H], 96.2
C-S: COC(=O)c1c[c]oc1Br + C[S], 94.8
C-O: [CH3] + CSc1cc(C([O])=O)c(Br)o1, 88.2
C-Br: COC(=O)c1[c]oc(SC)c1 + [Br], 84.8
C-S: COC(=O)c1cc([S])oc1Br + [CH3], 60.9

OCCC1CCCC1O

O-H: [O]CCC1CCCC1O + [H], 105.2
O-H: [O]C1CCCC1CCO + [H], 104.0
C-H: OC[CH]C1CCCC1O + [H], 98.5
C-H: OCCC1CC[CH]C1O + [H], 97.7
C-H: OCCC1[CH]CCC1O + [H], 97.2
C-O: [OH] + [CH2]CC1CCCC1O, 96.7
C-H: OCCC1C[CH]CC1O + [H], 96.6
C-O: OCCC1[CH]CCC1 + [OH], 96.0
C-H: O[CH]CC1CCCC1O + [H], 94.4
C-H: OCC[C]1CCCC1O + [H], 94.2
C-H: OCCC1CCC[C]1O + [H], 91.8
C-C: [CH2]CO + OC1[CH]CCC1, 89.0
C-C: [CH2]O + [CH2]C1CCCC1O, 88.2

CSc1cc2ccc(C(=O)O)cc2o1

C-H: CSc1[c]c2ccc(C(=O)O)cc2o1 + [H], 120.6
C-H: CSc1cc2ccc(C(=O)O)[c]c2o1 + [H], 116.2
C-H: CSc1cc2c[c]c(C(=O)O)cc2o1 + [H], 114.3
C-H: CSc1cc2[c]cc(C(=O)O)cc2o1 + [H], 113.9
C-O: CSc1cc2ccc([C]=O)cc2o1 + [OH], 109.3
O-H: CSc1cc2ccc(C([O])=O)cc2o1 + [H], 109.2
C-C: CSc1cc2cc[c]cc2o1 + O=[C]O, 107.6
C-H: [CH2]Sc1cc2ccc(C(=O)O)cc2o1 + [H], 95.6
C-S: C[S] + O=C(O)c1ccc2c[c]oc2c1, 93.9
C-S: [CH3] + O=C(O)c1ccc2cc([S])oc2c1, 61.9

N#CN1CCC(c2ccccc2)CC1=O

C-N: [C]#N + O=C1CC(c2ccccc2)CC[N]1, 115.1
C-H: N#CN1CCC(c2cc[c]cc2)CC1=O + [H], 113.2
C-H: N#CN1CCC(c2c[c]ccc2)CC1=O + [H], 112.9
C-H: N#CN1CCC(c2[c]cccc2)CC1=O + [H], 111.7
C-C: N#CN1CC[CH]CC1=O + [c]1ccccc1, 101.3
C-H: N#CN1C[CH]C(c2ccccc2)CC1=O + [H], 99.8
C-H: N#CN1[CH]CC(c2ccccc2)CC1=O + [H], 94.3
C-H: N#CN1CCC(c2ccccc2)[CH]C1=O + [H], 92.9
C-H: N#CN1CC[C](c2ccccc2)CC1=O + [H], 87.3

CC(=O)C1CCN(Br)C1

C-H: CC(=O)C1[CH]CN(Br)C1 + [H], 98.5
C-H: [CH2]C(=O)C1CCN(Br)C1 + [H], 96.3
C-H: CC(=O)[C]1CCN(Br)C1 + [H], 88.5
C-C: [CH3] + O=[C]C1CCN(Br)C1, 85.2
C-C: C[C]=O + BrN1C[CH]CC1, 81.2
Br-N: CC(=O)C1CC[N]C1 + [Br], 45.8

CC(C)C1NC(=O)C1CC#N

C-C: [CH2]C1C(=O)NC1C(C)C + [C]#N, 120.1
N-H: CC(C)C1[N]C(=O)C1CC#N + [H], 109.4
C-H: [CH2]C(C)C1NC(=O)C1CC#N + [H], 102.0
C-H: CC(C)C1NC(=O)[C]1CC#N + [H], 99.8
C-H: CC(C)[C]1NC(=O)C1CC#N + [H], 97.8
C-H: C[C](C)C1NC(=O)C1CC#N + [H], 96.8
C-H: CC(C)C1NC(=O)C1[CH]C#N + [H], 92.8
C-C: C[CH]C + N#CCC1[CH]NC1=O, 89.8
C-C: [CH3] + C[CH]C1NC(=O)C1CC#N, 88.7
C-C: CC(C)C1[CH]C(=O)N1 + [CH2]C#N, 84.3

O=C(CCc1ccccc1)Oc1ccccc1

C-H: O=C(CCc1ccccc1)Oc1[c]cccc1 + [H], 114.4
C-H: O=C(CCc1ccccc1)Oc1cc[c]cc1 + [H], 113.3
C-H: O=C(CCc1cc[c]cc1)Oc1ccccc1 + [H], 112.9
C-H: O=C(CCc1ccccc1)Oc1c[c]ccc1 + [H], 112.8
C-H: O=C(CCc1c[c]ccc1)Oc1ccccc1 + [H], 112.6
C-H: O=C(CCc1[c]cccc1)Oc1ccccc1 + [H], 112.4
C-C: [CH2]CC(=O)Oc1ccccc1 + [c]1ccccc1, 103.7
C-O: [O]C(=O)CCc1ccccc1 + [c]1ccccc1, 101.2
C-H: O=C([CH]Cc1ccccc1)Oc1ccccc1 + [H], 94.6
C-H: O=C(C[CH]c1ccccc1)Oc1ccccc1 + [H], 89.6
C-O: O=[C]CCc1ccccc1 + [O]c1ccccc1, 77.0
C-C: [CH2]C(=O)Oc1ccccc1 + [CH2]c1ccccc1, 75.0

OC1C=CC(c2ccc(F)cc2)C=C1

C-F: OC1C=CC(c2cc[c]cc2)C=C1 + [F], 126.6
C-H: OC1C=CC(c2c[c]c(F)cc2)C=C1 + [H], 115.0
C-H: OC1C=CC(c2[c]cc(F)cc2)C=C1 + [H], 112.9
C-H: OC1[C]=CC(c2ccc(F)cc2)C=C1 + [H], 111.0
C-H: OC1C=[C]C(c2ccc(F)cc2)C=C1 + [H], 110.2
O-H: [O]C1C=CC(c2ccc(F)cc2)C=C1 + [H], 106.7
C-C: OC1C=C[CH]C=C1 + Fc1cc[c]cc1, 79.2
C-H: O[C]1C=CC(c2ccc(F)cc2)C=C1 + [H], 72.7
C-O: [OH] + Fc1ccc(C2C=C[CH]C=C2)cc1, 71.3
C-H: OC1C=C[C](c2ccc(F)cc2)C=C1 + [H], 70.8